Electron affinities of radicals (calculated, isolated molecules, 298.15 K, machine-learned potential, ±0.5 kcal/mol):

radical	anion	electron affinity (kcal/mol)
CC#CC([O])C=CCF	CC#CC([O-])C=CCF	56.6
CC#CC([O])C=Cc1ccc(OC)cc1	CC#CC([O-])C=Cc1ccc(OC)cc1	56.1
CC#CC=CC([O])CF	CC#CC=CC([O-])CF	61.3
CC#CC=CC(O)[S]	CC#CC=CC(O)[S-]	60.9
CC#CC=CC([O])c1ccc(C)cc1	CC#CC=CC([O-])c1ccc(C)cc1	58.4
[CH2]C(=O)C(O)C=CC1CCC1	[CH2-]C(=O)C(O)C=CC1CCC1	54.0
CC(=O)[C](O)C=CC1CCC1	CC(=O)[C-](O)C=CC1CCC1	36.2
CC(=O)C([O])C=CC1CCC1	CC(=O)C([O-])C=CC1CCC1	58.1